Calculated effects of one substituent (isolated molecules, 298.15 K, ±0.6 kcal/mol)

Bond dissociation enthalpy:

{"substituent": "methylthio", "molecule": "COC(CSC)(OC)c1ccc(C#N)cc1", "product": "C[O] + CO[C](CSC)c1ccc(C#N)cc1", "bond_dissociation_enthalpy_kcal_per_mol": 76.8}
{"substituent": "trifluoromethyl", "molecule": "COC(CC(F)(F)F)(OC)c1ccc(C#N)cc1", "product": "C[O] + CO[C](CC(F)(F)F)c1ccc(C#N)cc1", "bond_dissociation_enthalpy_kcal_per_mol": 77.2}
{"substituent": "H", "molecule": "COC(C)(OC)c1ccc(C#N)cc1", "product": "C[O] + CO[C](C)c1ccc(C#N)cc1", "bond_dissociation_enthalpy_kcal_per_mol": 78.2}
{"substituent": "vinyl", "molecule": "C=CCC(OC)(OC)c1ccc(C#N)cc1", "product": "C=CC[C](OC)c1ccc(C#N)cc1 + C[O]", "bond_dissociation_enthalpy_kcal_per_mol": 78.8}
{"substituent": "ethynyl", "molecule": "C#CCC(OC)(OC)c1ccc(C#N)cc1", "product": "C#CC[C](OC)c1ccc(C#N)cc1 + C[O]", "bond_dissociation_enthalpy_kcal_per_mol": 79.9}

{"substituent": "2-thienyl", "molecule": "C#CCC1=CC(c2cccs2)C1", "product": "C#CCC1=C[C](c2cccs2)C1 + [H]", "bond_dissociation_enthalpy_kcal_per_mol": 80.3}
{"substituent": "hydroxy", "molecule": "C#CCC1=CC(O)C1", "product": "C#CCC1=C[C](O)C1 + [H]", "bond_dissociation_enthalpy_kcal_per_mol": 89.6}
{"substituent": "chloro", "molecule": "C#CCC1=CC(Cl)C1", "product": "C#CCC1=C[C](Cl)C1 + [H]", "bond_dissociation_enthalpy_kcal_per_mol": 91.5}
{"substituent": "H", "molecule": "C#CCC1=CCC1", "product": "C#CCC1=C[CH]C1 + [H]", "bond_dissociation_enthalpy_kcal_per_mol": 91.7}
{"substituent": "difluoromethyl", "molecule": "C#CCC1=CC(C(F)F)C1", "product": "C#CCC1=C[C](C(F)F)C1 + [H]", "bond_dissociation_enthalpy_kcal_per_mol": 93.9}

Oxime formation with NO:

{"substituent": "trifluoromethoxy", "molecule": "O=CC(COC(F)(F)F)c1ccncc1", "product": "ON=CC(COC(F)(F)F)c1ccncc1 + O", "reaction_enthalpy_kcal_per_mol": -13.7}
{"substituent": "cyano", "molecule": "N#CCC(C=O)c1ccncc1", "product": "N#CCC(C=NO)c1ccncc1 + O", "reaction_enthalpy_kcal_per_mol": -13.4}
{"substituent": "hydroxy", "molecule": "O=CC(CO)c1ccncc1", "product": "OCC(C=NO)c1ccncc1 + O", "reaction_enthalpy_kcal_per_mol": -13.2}
{"substituent": "isopropenyl", "molecule": "C=C(C)CC(C=O)c1ccncc1", "product": "C=C(C)CC(C=NO)c1ccncc1 + O", "reaction_enthalpy_kcal_per_mol": -12.8}
{"substituent": "4-methoxyphenyl", "molecule": "COc1ccc(CC(C=O)c2ccncc2)cc1", "product": "COc1ccc(CC(C=NO)c2ccncc2)cc1 + O", "reaction_enthalpy_kcal_per_mol": -12.1}